Computed bonds broken and formed (isolated molecules, 298.15 K, bond dissociation enthalpies in kcal/mol, machine-learned potential, ±0.5 kcal/mol)

C=Cc1ccc2c(C)c[nH]c2c1 + [H][H] → Cc1c[nH]c2ccccc12 + C=C: ΔH -3.3 kcal/mol
  broken: C-C in C=Cc1ccc2c(C)c[nH]c2c1 116.0, H-H in [H][H] 104.1
  formed: C-H in Cc1c[nH]c2ccccc12 112.9, C-H in C=C 110.5